Bond lengths and angles, computed (isolated molecules, atoms numbered as in the SMILES, hydrogens last):

CC(=O)NC(=O)[C@H]1CCCCS[C@@H](NO)[C@@]1(O)C=O

bond: length (Å)
C1-C2: 1.507
C2=O3: 1.210
C2-N4: 1.388
N4-C5: 1.397
C5=O6: 1.211
C5-C7: 1.509
C7-C8: 1.545
C8-C9: 1.544
C9-C10: 1.527
C10-C11: 1.521
C11-S12: 1.811
S12-C13: 1.818
C13-N14: 1.452
N14-O15: 1.438
C13-C16: 1.563
C16-O17: 1.411
C16-C18: 1.530
C18=O19: 1.207
C16-C7: 1.542
C1-H20: 1.089
C1-H21: 1.089
C1-H22: 1.084
N4-H23: 1.009
C7-H24: 1.088
C8-H25: 1.091
C8-H26: 1.089
C9-H27: 1.092
C9-H28: 1.089
C10-H29: 1.093
C10-H30: 1.093
C11-H31: 1.091
C11-H32: 1.090
C13-H33: 1.091
N14-H34: 1.017
O15-H35: 0.960
O17-H36: 0.973
C18-H37: 1.096

angle: value (degrees)
C1-C2-O3: 123.3
C1-C2-N4: 113.0
O3-C2-N4: 123.6
C2-N4-C5: 130.5
N4-C5-O6: 118.0
N4-C5-C7: 118.9
O6-C5-C7: 123.0
C5-C7-C8: 107.2
C5-C7-C16: 108.7
C8-C7-C16: 119.1
C7-C8-C9: 115.3
C8-C9-C10: 115.4
C9-C10-C11: 115.4
C10-C11-S12: 115.3

C#CCC(=O)C=O

bond: length (Å)
C1#C2: 1.203
C2-C3: 1.454
C3-C4: 1.512
C4=O5: 1.206
C4-C6: 1.524
C6=O7: 1.205
C1-H8: 1.061
C3-H9: 1.092
C3-H10: 1.092
C6-H11: 1.101

angle: value (degrees)
C1-C2-C3: 179.8
C2-C3-C4: 113.6
C3-C4-O5: 125.8
C3-C4-C6: 115.7
O5-C4-C6: 118.5
C4-C6-O7: 122.6

COC(=O)C1(Cl)CCC1

bond: length (Å)
C1-O2: 1.432
O2-C3: 1.335
C3=O4: 1.203
C3-C5: 1.519
C5-Cl6: 1.782
C5-C7: 1.540
C7-C8: 1.547
C8-C9: 1.547
C9-C5: 1.533
C1-H10: 1.087
C1-H11: 1.087
C1-H12: 1.083
C7-H13: 1.088
C7-H14: 1.086
C8-H15: 1.088
C8-H16: 1.086
C9-H17: 1.085
C9-H18: 1.087

angle: value (degrees)
C1-O2-C3: 114.6
O2-C3-O4: 124.2
O2-C3-C5: 111.2
O4-C3-C5: 124.6
C3-C5-Cl6: 107.5
C3-C5-C7: 112.7
C3-C5-C9: 112.4
Cl6-C5-C7: 117.2
Cl6-C5-C9: 117.0
C7-C5-C9: 89.3
C5-C7-C8: 87.4
C7-C8-C9: 88.5
C8-C9-C5: 87.6

COC1CCN(C)CC1

bond: length (Å)
C1-O2: 1.409
O2-C3: 1.416
C3-C4: 1.514
C4-C5: 1.519
C5-N6: 1.455
N6-C7: 1.449
N6-C8: 1.454
C8-C9: 1.521
C9-C3: 1.522
C1-H10: 1.095
C1-H11: 1.093
C1-H12: 1.086
C3-H13: 1.101
C4-H14: 1.091
C4-H15: 1.090
C5-H16: 1.106
C5-H17: 1.090
C7-H18: 1.102
C7-H19: 1.089
C7-H20: 1.089
C8-H21: 1.090
C8-H22: 1.106
C9-H23: 1.092
C9-H24: 1.091

angle: value (degrees)
C1-O2-C3: 113.5
O2-C3-C4: 107.3
O2-C3-C9: 112.9
C4-C3-C9: 109.7
C3-C4-C5: 110.7
C4-C5-N6: 110.9
C5-N6-C7: 110.4
C5-N6-C8: 110.3
C7-N6-C8: 110.4
N6-C8-C9: 111.2
C8-C9-C3: 110.3

CC[C@](C)(CCCc1cnccn1)[C@H]1C[C@H](O)[C@H]1CCO

bond: length (Å)
C1-C2: 1.526
C2-C3: 1.544
C3-C4: 1.530
C3-C5: 1.543
C5-C6: 1.524
C6-C7: 1.530
C7-C8: 1.498
C8:C9: 1.396
C9:N10: 1.332
N10:C11: 1.333
C11:C12: 1.389
C12:N13: 1.332
C3-C14: 1.540
C14-C15: 1.562
C15-C16: 1.532
C16-O17: 1.421
C16-C18: 1.525
C18-C19: 1.519
C19-C20: 1.528
C20-O21: 1.415
N13:C8: 1.337
C18-C14: 1.578
C1-H22: 1.089
C1-H23: 1.090
C1-H24: 1.088
C2-H25: 1.094
C2-H26: 1.087
C4-H27: 1.090
C4-H28: 1.090
C4-H29: 1.090
C5-H30: 1.096
C5-H31: 1.093
C6-H32: 1.093
C6-H33: 1.090
C7-H34: 1.091
C7-H35: 1.092
C9-H36: 1.083
C11-H37: 1.081
C12-H38: 1.082
C14-H39: 1.092
C15-H40: 1.086
C15-H41: 1.089
C16-H42: 1.094
O17-H43: 0.959
C18-H44: 1.093
C19-H45: 1.092
C19-H46: 1.091
C20-H47: 1.095
C20-H48: 1.089
O21-H49: 0.963

angle: value (degrees)
C1-C2-C3: 116.6
C2-C3-C4: 110.3
C2-C3-C5: 106.9
C2-C3-C14: 107.5
C4-C3-C5: 109.9
C4-C3-C14: 112.6
C5-C3-C14: 109.4
C3-C5-C6: 118.5
C5-C6-C7: 111.0
C6-C7-C8: 111.4
C7-C8-C9: 121.9
C7-C8-N13: 117.4
C9-C8-N13: 120.7
C8-C9-N10: 123.0

COC(=O)COC(=N)C[SiH3]

bond: length (Å)
C1-O2: 1.433
O2-C3: 1.337
C3=O4: 1.201
C3-C5: 1.514
C5-O6: 1.410
O6-C7: 1.356
C7=N8: 1.268
C7-C9: 1.490
C9-Si10: 1.889
C1-H11: 1.086
C1-H12: 1.083
C1-H13: 1.087
C5-H14: 1.087
C5-H15: 1.087
N8-H16: 1.013
C9-H17: 1.089
C9-H18: 1.091
Si10-H19: 1.478
Si10-H20: 1.473
Si10-H21: 1.470

angle: value (degrees)
C1-O2-C3: 114.3
O2-C3-O4: 124.7
O2-C3-C5: 110.0
O4-C3-C5: 125.3
C3-C5-O6: 110.5
C5-O6-C7: 114.8
O6-C7-N8: 120.3
O6-C7-C9: 110.3
N8-C7-C9: 129.3
C7-C9-Si10: 111.6